## Calculated geometry (isolated molecules, Å, at the energy minimum)

18
C5H7NO4S
C 0.6168 1.9110 0.4683
O 1.3515 -0.6839 -1.8385
C -0.0976 1.4954 -0.7399
C 1.1341 -1.4491 0.6316
N -0.6579 0.1375 -0.6448
C 1.2175 2.2458 1.4570
H -1.9188 -1.8168 -0.3972
H 0.3624 -1.7094 1.3515
H 1.8130 -2.2841 0.4769
O -2.4272 -1.1779 0.1359
C -1.9053 0.0364 0.0337
H 1.7341 2.5576 2.3310
H -0.9352 2.1629 -0.9188
S 0.3677 -1.1353 -0.9190
O -2.4361 1.0164 0.4679
H 0.5671 1.5155 -1.5981
H 1.6711 -0.5556 0.9367
O -0.4571 -2.2664 -1.2342
SMILES: C#CCN(C(=O)O)S(C)(=O)=O

14
C5H4BrNO3
C -2.5678 -0.4060 -1.3553
N -1.7920 -1.0391 -0.5463
H 2.6267 -1.3323 1.1844
C 1.3115 0.2536 0.6714
O 1.4127 1.3368 0.1689
C -0.9390 0.9678 -1.0970
O -2.1473 0.8039 -1.7442
H 1.7801 -0.6196 2.5485
C -0.7424 -0.1609 -0.3762
Br -4.1830 -0.9907 -2.0313
C 2.2797 -0.3929 1.6092
H 3.1152 0.2758 1.7783
O 0.2540 -0.5772 0.4502
H -0.4085 1.8808 -1.2604
SMILES: CC(=O)Oc1coc(Br)n1

37
C13H20O2SSi
H 3.5412 -1.9055 -1.3346
C 1.9464 -1.4972 0.8966
C -0.6795 0.1304 3.1157
H -1.1851 -1.6263 -1.3225
O -2.2977 -1.1176 1.1445
H 0.3719 1.5416 -2.0492
C 0.7836 -1.2851 1.6398
H -2.1350 1.6706 -3.9115
C 2.9385 -0.5231 0.8829
H -0.4298 2.5315 -0.8264
H -0.4989 0.6262 4.0679
C -0.2900 1.5099 -1.1815
C 0.5957 -0.1172 2.3676
H -0.9438 -1.1141 -2.9986
O 4.1069 -0.6221 0.1944
H 0.0064 -2.0364 1.6352
H -2.9413 2.6908 -2.7213
H 3.5481 1.3984 1.5934
C -1.6231 -1.0618 -2.1459
C -2.7530 1.6565 -3.0124
C 4.3041 -1.8006 -0.5611
H 2.0567 -2.4156 0.3413
Si -1.9069 0.7092 -1.6445
C -2.4372 0.0782 1.0202
C 2.7645 0.6547 1.6149
H -2.5558 -1.5519 -2.4277
C -3.0897 0.7265 -0.1515
H -1.2276 -0.7921 3.2927
H -3.3735 1.7554 0.0751
H -3.7093 1.2010 -3.2731
H 0.2188 0.9520 -0.3927
H 5.2791 -1.6987 -1.0253
H 1.4780 1.7711 2.8981
C 1.6068 0.8497 2.3438
S -1.7881 1.2440 2.2021
H 4.2959 -2.6858 0.0773
H -3.9776 0.1533 -0.4237
SMILES: COc1ccc(CSC(=O)C[Si](C)(C)C)cc1

33
C12H18O3
H -1.7338 -2.6146 1.3457
O -2.5220 -1.0117 -0.1256
C -0.3878 -0.1643 0.2297
C 2.6214 3.2674 0.6705
H -3.4552 -2.8545 -0.4428
C 3.0266 3.0926 1.9885
H -4.4586 -1.3956 -0.5210
H 1.2202 -0.0036 -1.2010
C 2.2096 0.8261 1.9241
C 2.8191 1.8673 2.6142
O -1.0666 -1.0388 -1.9537
H 3.1353 1.7219 3.6376
H 2.7820 4.2146 0.1749
H 0.3149 -2.7355 -0.5538
C -1.4143 0.2425 -2.4516
H -0.8382 0.8158 0.0688
H -3.3609 -1.7928 -1.8623
C 2.0110 2.2220 -0.0153
H -1.4660 0.1451 -3.5317
C 1.7982 0.9901 0.6010
C 1.0982 -0.1264 -0.1238
C -1.1825 -1.1920 -0.5626
H -0.5083 -0.3918 1.2882
H 1.7027 2.3613 -1.0442
H 3.5032 3.9020 2.5229
O -0.8852 -2.9672 1.0615
C -0.7360 -2.6253 -0.3000
H -1.3054 -3.2930 -0.9512
C -3.4922 -1.8168 -0.7813
H 2.0515 -0.1269 2.4138
H 1.5626 -1.0760 0.1453
H -0.6619 0.9912 -2.1975
H -2.3819 0.5670 -2.0672
SMILES: COC(CO)(CCc1ccccc1)OC